Conformers of CC(C)(Sc1c[nH]nn1)c1nnc2c(n1)[C@H](C(=O)OCS)CCC2, calculated (isolated molecules, atoms numbered as in the SMILES, hydrogens last, from a machine-learned potential, ±0.1 kcal/mol):

conformer	shape	energy above the lowest (kcal/mol)
1	C1-C2-S4-C5 66°; C2-S4-C5-C6 99°; C1-C2-C10-N11 156°; C14-C16-C17-O18 -75°; C16-C17-O19-C20 -179°	0.00
2	C1-C2-S4-C5 171°; C2-S4-C5-C6 -93°; C1-C2-C10-N11 134°; C14-C16-C17-O18 -28°; C16-C17-O19-C20 173°	2.19
3	C1-C2-S4-C5 57°; C2-S4-C5-C6 -104°; C1-C2-C10-N11 166°; C14-C16-C17-O18 -39°; C16-C17-O19-C20 177°	4.22
4	C1-C2-S4-C5 168°; C2-S4-C5-C6 -89°; C1-C2-C10-N11 135°; C14-C16-C17-O18 -132°; C16-C17-O19-C20 -179°	4.63
5	C1-C2-S4-C5 -78°; C2-S4-C5-C6 -102°; C1-C2-C10-N11 -169°; C14-C16-C17-O18 137°; C16-C17-O19-C20 -176°	4.73